## Computed geometry and vibrations (isolated molecules, Å, at the energy minimum)

### O=C(C[C@H](O)c1ccccc1)[C@H]1CO1, C11H12O3

26
C11H12O3
O -1.08 2.67 0.32
H 0.88 -0.70 3.29
C -0.11 0.34 1.69
O 1.53 2.30 -0.59
O 1.56 -0.63 -2.65
H 2.49 -1.82 -1.15
C 1.08 1.36 -1.22
H 3.05 0.56 -1.69
C 0.17 -0.78 2.48
C -1.26 1.41 -0.29
C -0.39 1.26 -1.55
C 1.67 -1.13 -1.32
H -1.89 -3.02 0.99
H -0.15 2.90 0.22
C -1.02 0.25 0.65
H -0.62 2.08 -2.23
C -1.38 -2.08 1.19
H -2.31 1.37 -0.61
H -0.24 -2.86 2.84
H 0.38 1.28 1.90
C -1.66 -0.97 0.41
H 0.73 -1.35 -0.82
H -0.61 0.32 -2.06
C -0.46 -1.99 2.22
C 2.01 0.27 -1.64
H -2.38 -1.04 -0.40

Vibrational wavenumbers, cm⁻¹: 37, 55, 64, 96, 140, 199, 216, 230, 256, 324, 376, 410, 461, 504, 512, 547, 568, 625, 634, 687, 713, 763, 774, 861, 863, 887, 894, 906, 936, 984, 991, 1007, 1008, 1019, 1049, 1091, 1095, 1120, 1164, 1166, 1173, 1183, 1198, 1216, 1238, 1257, 1282, 1319, 1350, 1379, 1384, 1404, 1459, 1478, 1487, 1528, 1532, 1633, 1652, 1741, 3054, 3063, 3118, 3127, 3162, 3172, 3182, 3192, 3202, 3209, 3220, 3720
Zero-point energy: 554 kJ/mol
Entropy at 298.15 K (vibrations below 60 cm^-1 counted as 60): 463.6 J/(mol K)
Rotational constants (GHz): 0.935, 0.619, 0.484

### O=C(C[C@H](O)c1ccccc1)[C@@H]1CO1, C11H12O3

26
C11H12O3
O 2.33 0.03 -2.26
H 4.84 -0.81 1.10
C -1.46 -0.10 -0.28
C -1.74 -1.16 0.58
C -3.71 -0.03 1.38
H -3.06 -1.96 2.07
H 0.87 1.31 0.06
H -4.58 -0.01 2.02
C 3.82 -0.55 0.87
H 3.07 -1.27 1.17
H -2.12 1.80 -1.00
H -1.08 -2.03 0.60
H 4.41 0.67 -0.87
C -2.85 -1.13 1.41
O 3.47 0.81 1.04
H -4.11 1.87 0.48
H 0.42 0.65 -2.75
O -0.38 0.74 -2.22
C 3.57 0.32 -0.29
C -3.44 1.02 0.51
H 1.06 -0.33 0.62
H -0.06 -1.16 -1.48
C -0.22 -0.14 -1.12
C -2.32 0.99 -0.31
C 2.29 0.19 -1.05
C 0.99 0.27 -0.29

Vibrational wavenumbers, cm⁻¹: 24, 47, 62, 74, 110, 163, 213, 249, 272, 282, 378, 409, 457, 492, 518, 539, 556, 624, 627, 632, 711, 764, 791, 862, 865, 884, 888, 910, 936, 974, 991, 1008, 1018, 1045, 1052, 1091, 1098, 1128, 1158, 1167, 1172, 1195, 1199, 1214, 1237, 1249, 1261, 1336, 1351, 1359, 1385, 1409, 1430, 1452, 1487, 1529, 1535, 1635, 1656, 1753, 3001, 3045, 3089, 3116, 3160, 3170, 3182, 3193, 3205, 3216, 3217, 3783
Zero-point energy: 552 kJ/mol
Entropy at 298.15 K (vibrations below 60 cm^-1 counted as 60): 472.6 J/(mol K)
Rotational constants (GHz): 1.371, 0.353, 0.311

### CC(C)(C)[C@]12CCO[C@H]1[C@@H]([C@@H](NC1CCCC1)S(N)(=O)=O)CC2, C17H32N2O3S

55
C17H32N2O3S
H 1.22 -1.66 -2.49
C 2.56 1.91 3.67
H 3.57 0.53 0.98
H -1.10 0.82 -4.39
H -0.98 -0.89 -4.81
H 4.58 2.40 2.98
H -2.53 -0.06 -4.94
O -0.15 -2.04 -0.15
C -0.67 -0.67 -2.06
H 1.96 2.81 3.76
H -2.23 -2.64 -3.39
C -0.06 -2.88 -1.29
H 0.38 -0.91 1.75
H -2.90 1.73 2.22
C 3.64 2.00 2.58
C -1.97 -0.52 -2.90
H 0.43 1.95 2.30
C -0.04 0.09 1.65
H 1.15 0.30 4.13
C 0.22 0.59 -2.10
C 3.81 0.56 2.04
H 0.76 -3.58 -1.12
H -3.07 -2.14 -1.92
H -2.03 1.96 3.63
C -0.40 0.32 0.18
H -2.40 1.55 -2.31
H 3.02 1.72 4.65
C -1.62 -0.14 -4.34
H -1.15 1.12 0.11
H 4.82 0.19 2.16
H -3.69 -1.67 -3.50
C -2.78 -1.82 -2.93
H 1.60 -0.01 -0.53
C -0.94 -0.91 -0.54
C 0.16 -1.93 -2.45
H 2.41 -1.13 2.26
O -1.17 -0.31 4.00
H -3.78 0.65 -2.93
H -0.37 1.48 -2.31
C 1.73 0.69 3.29
O -2.57 -0.71 1.98
H -3.19 0.33 -1.31
H 3.32 2.67 1.79
H -0.99 -3.45 -1.41
H -0.12 -2.35 -3.41
C 2.81 -0.30 2.84
C 0.80 0.71 -0.69
H 3.28 -0.72 3.73
S -1.54 0.02 2.66
C -2.88 0.57 -2.32
H 0.99 0.53 -2.87
H 1.19 1.70 -0.46
N 0.89 1.06 2.15
N -2.01 1.62 2.68
H -1.98 -1.11 -0.32

Vibrational wavenumbers, cm⁻¹: 20, 26, 41, 46, 65, 76, 86, 113, 123, 146, 176, 189, 203, 212, 220, 230, 241, 254, 262, 280, 291, 306, 318, 337, 342, 376, 386, 405, 413, 421, 436, 457, 480, 506, 544, 564, 577, 592, 628, 647, 658, 677, 691, 726, 768, 798, 812, 820, 826, 866, 887, 892, 904, 907, 920, 926, 942, 948, 950, 960, 964, 966, 978, 1001, 1025, 1027, 1030, 1033, 1045, 1063, 1074, 1084, 1092, 1099, 1121, 1136, 1151, 1169, 1174, 1190, 1194, 1201, 1212, 1220, 1238, 1240, 1248, 1253, 1257, 1264, 1277, 1286, 1294, 1300, 1318, 1322, 1324, 1331, 1337, 1347, 1357, 1361, 1369, 1372, 1383, 1395, 1398, 1404, 1406, 1408, 1432, 1482, 1485, 1488, 1492, 1492, 1494, 1497, 1499, 1506, 1510, 1516, 1522, 1523, 1524, 1532, 1593, 3016, 3019, 3030, 3031, 3035, 3042, 3046, 3049, 3054, 3058, 3060, 3061, 3073, 3085, 3094, 3096, 3096, 3101, 3102, 3103, 3107, 3107, 3110, 3112, 3115, 3117, 3121, 3122, 3125, 3527, 3531, 3636
Zero-point energy: 1287 kJ/mol
Entropy at 298.15 K (vibrations below 60 cm^-1 counted as 60): 668.6 J/(mol K)
Rotational constants (GHz): 0.382, 0.167, 0.141

### CC(=O)c1c(C)cccc1C#Cc1ccccc1, C17H14O

32
C17H14O
C 3.96 1.97 1.84
H 5.74 1.46 2.92
C 0.04 -0.63 0.57
H 4.25 3.00 1.68
H -4.76 -0.12 -2.73
C -3.87 0.38 -2.34
H -1.29 -2.86 1.11
O -1.76 2.18 -0.99
H -3.49 -3.52 0.18
H 5.06 -0.89 3.28
H -0.35 0.63 -3.15
H -4.17 1.30 -1.84
H 0.70 0.38 -1.77
C 2.35 0.19 1.54
C -3.69 -1.75 -1.01
H 2.09 2.19 0.80
C -1.81 -2.23 0.41
H 2.89 -1.70 2.40
C 2.74 1.52 1.34
C -3.14 -0.53 -1.40
H 0.37 2.04 -2.34
C -3.04 -2.59 -0.11
C -1.22 -1.02 0.02
C -1.26 1.13 -1.30
H -3.25 0.67 -3.19
C -1.88 -0.18 -0.88
C 4.41 -0.21 2.74
C 1.10 -0.27 1.03
C -0.05 1.05 -2.19
C 4.80 1.11 2.54
C 3.20 -0.67 2.25
H -4.66 -2.03 -1.41

Vibrational wavenumbers, cm⁻¹: 19, 27, 38, 60, 89, 110, 123, 138, 143, 187, 206, 242, 278, 311, 362, 393, 407, 418, 477, 516, 529, 540, 550, 571, 588, 621, 631, 638, 701, 748, 760, 768, 798, 808, 858, 920, 935, 944, 976, 990, 994, 1007, 1015, 1024, 1047, 1058, 1064, 1077, 1098, 1124, 1174, 1179, 1196, 1206, 1265, 1288, 1307, 1308, 1344, 1353, 1391, 1421, 1464, 1470, 1477, 1481, 1493, 1496, 1508, 1533, 1619, 1621, 1633, 1649, 1758, 2277, 3038, 3043, 3111, 3117, 3136, 3159, 3179, 3184, 3191, 3195, 3198, 3205, 3210, 3212
Zero-point energy: 670 kJ/mol
Entropy at 298.15 K (vibrations below 60 cm^-1 counted as 60): 547.4 J/(mol K)
Rotational constants (GHz): 0.956, 0.203, 0.173

### CCC[C@H](C)NC(C)=O, C7H15NO

24
C7H15NO
H 0.95 1.36 0.88
O -1.33 -1.76 -1.17
N 0.68 -0.87 -0.64
H 1.82 -2.28 1.33
C -1.45 2.70 0.86
H -0.02 0.79 2.23
C 0.10 0.72 1.14
H 1.24 -1.09 -3.10
H -2.00 0.61 0.73
H -0.46 -0.84 -3.55
H 2.51 -0.65 1.34
H -1.59 2.79 1.94
H 1.44 -1.16 2.64
H 1.57 -0.56 -1.00
C 0.43 -0.72 0.78
C -1.16 1.25 0.47
H -2.36 3.06 0.38
H 0.14 -2.47 -3.29
H -1.05 1.18 -0.61
C 1.62 -1.24 1.57
C 0.22 -1.44 -2.95
C -0.23 -1.38 -1.51
H -0.45 -1.34 0.98
H -0.64 3.35 0.57

Vibrational wavenumbers, cm⁻¹: 43, 49, 72, 78, 128, 166, 202, 247, 252, 314, 333, 422, 446, 470, 505, 615, 635, 746, 862, 879, 911, 945, 990, 1012, 1040, 1058, 1068, 1097, 1156, 1191, 1204, 1260, 1284, 1299, 1337, 1364, 1389, 1408, 1412, 1416, 1419, 1479, 1482, 1495, 1498, 1503, 1504, 1508, 1515, 1554, 1745, 3004, 3031, 3032, 3044, 3050, 3056, 3080, 3086, 3107, 3110, 3114, 3130, 3141, 3146, 3643
Zero-point energy: 567 kJ/mol
Entropy at 298.15 K (vibrations below 60 cm^-1 counted as 60): 445.5 J/(mol K)
Rotational constants (GHz): 1.878, 1.044, 0.780

### C#Cc1ncccc1Br, C7H4BrN

13
C7H4BrN
H 3.28 -1.12 -2.71
C 0.60 -0.04 -0.41
C -0.24 1.59 0.97
Br -0.65 -2.58 -0.90
C -1.35 0.83 1.30
H -0.10 2.58 1.39
H -2.33 -1.06 0.97
H -2.10 1.22 1.98
N 0.72 1.18 0.14
C -1.48 -0.43 0.74
C 2.51 -0.81 -2.05
C 1.64 -0.46 -1.30
C -0.50 -0.87 -0.12

Vibrational wavenumbers, cm⁻¹: 104, 117, 186, 244, 311, 352, 451, 508, 559, 564, 653, 657, 666, 770, 806, 815, 962, 998, 1042, 1083, 1148, 1220, 1257, 1282, 1450, 1466, 1593, 1614, 2176, 3184, 3207, 3220, 3465
Zero-point energy: 228 kJ/mol
Entropy at 298.15 K (vibrations below 60 cm^-1 counted as 60): 374.0 J/(mol K)
Rotational constants (GHz): 1.725, 1.003, 0.634